**Calculated enthalpies of homolysis of NNc1c[nH]nn1 (isolated molecules, 298.15 K, some bonds left out, machine-learned potential, ±1.8 kJ/mol)**

bond,radicals formed,enthalpy of homolysis (kJ/mol)
C-H,NNc1[c][nH]nn1 + hydrogen atom ([H]),472.3
C-N,[NH]N + [c]1c[nH]nn1,376.2
N-H,[NH]Nc1c[nH]nn1 + hydrogen atom ([H]),335.2
N-H,N[N]c1c[nH]nn1 + hydrogen atom ([H]),305.3
N-N,amino radical ([NH2]) + [NH]c1c[nH]nn1,221.2